Calculated positions (Å), displacements from the relaxed shape (Å), forces (eV/Å, ±0.009) and work on the way back, half of force times distance (eV), a distorted molecule. Atoms in the order of the SMILES, hydrogens last

# O=CCCCc1ccc([N+](=O)[O-])cc1

Positions:
O1 -3.418 1.594 -0.786
C2 -3.395 0.562 -0.069
C3 -2.295 0.687 1.049
C4 -1.112 1.782 0.967
C5 -0.345 1.826 -0.292
C6 0.439 0.581 -0.375
C7 0.223 -0.210 -1.260
C8 1.008 -1.481 -1.343
C9 2.118 -1.682 -0.390
N10 2.848 -2.981 -0.596
O11 3.730 -3.042 0.211
O12 2.544 -3.694 -1.288
C13 2.263 -0.760 0.587
C14 1.543 0.408 0.497
H15 -3.897 -0.303 0.087
H16 -1.705 -0.376 0.894
H17 -2.798 0.587 1.927
H18 -1.907 2.633 0.915
H19 -0.727 1.839 1.986
H20 -1.004 1.903 -1.143
H21 0.259 2.793 -0.231
H22 -0.618 -0.245 -1.989
H23 0.999 -2.310 -2.138
H24 3.059 -1.035 1.301
H25 1.776 1.223 1.336

Displacements:
O1 -0.001 0.117 0.067
C2 -0.131 -0.045 -0.039
C3 -0.089 0.070 0.012
C4 0.156 -0.031 -0.022
C5 0.003 -0.003 -0.054
C6 -0.068 -0.016 -0.043
C7 -0.030 0.169 0.035
C8 -0.003 0.061 0.015
C9 0.086 0.032 0.049
N10 0.008 -0.044 -0.101
O11 -0.007 0.021 -0.116
O12 -0.025 0.063 0.072
C13 -0.057 0.004 0.056
C14 -0.007 0.020 -0.077
H15 0.034 -0.030 0.109
H16 -0.045 -0.048 -0.070
H17 -0.066 0.016 -0.069
H18 -0.052 -0.098 -0.080
H19 -0.068 0.027 0.092
H20 -0.054 -0.026 -0.004
H21 -0.035 0.083 -0.054
H22 -0.071 -0.019 0.019
H23 0.172 -0.006 -0.039
H24 -0.072 -0.100 0.080
H25 0.010 0.082 0.015

Forces:
O1 -1.756 -3.493 0.240
C2 5.515 7.786 0.971
C3 3.856 -3.880 -4.160
C4 -7.043 1.382 1.206
C5 1.098 1.554 0.810
C6 3.838 8.527 7.638
C7 -1.734 -12.543 -9.978
C8 2.382 -0.097 0.825
C9 -5.262 -0.420 -5.067
N10 4.038 15.963 14.290
O11 3.384 -0.826 2.310
O12 -6.478 -15.078 -15.249
C13 2.041 0.245 1.261
C14 0.436 1.648 3.378
H15 -2.672 -2.639 -0.877
H16 -1.425 1.882 0.688
H17 -1.022 0.050 2.932
H18 1.843 -0.320 0.198
H19 0.873 -0.100 -0.599
H20 -0.263 0.101 -0.064
H21 -0.312 -1.444 -0.383
H22 0.657 0.778 0.662
H23 -0.739 1.729 1.077
H24 -0.534 0.958 -0.070
H25 -0.721 -1.760 -2.037

Work:
O1 0.195
C2 0.555
C3 0.332
C4 0.584
C5 0.023
C6 0.363
C7 1.208
C8 0.000
C9 0.357
N10 1.057
O11 0.154
O12 0.943
C13 0.022
C14 0.115
H15 0.054
H16 0.037
H17 0.067
H18 0.040
H19 0.059
H20 -0.006
H21 0.044
H22 0.024
H23 0.090
H24 0.031
H25 0.091

Sum of the work: 6.442 eV. Energy above the relaxed shape: 5.985 eV